## Isomers (computed, gas phase, 298.15 K)

### C7H11NO2S (±0.009 eV)

isomer: relative enthalpy (eV)
C=C[C@@H](CC(=O)O)N/C=C/S: 0.084
C=C[C@@H](CC(=O)O)N/C=C\S: 0.000

### C6H15NOSi (±0.018 eV)

C[Si](C)(C)[N@@]1C[C@@H]1CO: 1.283
C[Si](C)(C)CCC(N)=O: 0.000

### C8H10ClNO2S2 (±0.03 eV)

CSCNS(=O)(=O)c1cccc(Cl)c1: 0.108
CSc1cccc(S(=O)(=O)NCCl)c1: 0.000